# Reaction enthalpies from bond strengths, calculated (isolated molecules, 298.15 K, bond dissociation enthalpies in kJ/mol, machine-learned potential, ±2 kJ/mol)

C=CC=C(C(=O)C#CC)C(C)(C)C + hydrogen chloride, Cl → C=CC=C(C(=O)C#CC)C(C)(C)CCl + hydrogen, [H][H]: ΔH 62.4 kJ/mol
  broken: C-H in C=CC=C(C(=O)C#CC)C(C)(C)C 426.8, Cl-H in hydrogen chloride, Cl 431.1
  formed: C-Cl in C=CC=C(C(=O)C#CC)C(C)(C)CCl 360.1, H-H in hydrogen, [H][H] 435.4